**Calculated electron affinities of radicals (gas phase, 298.15 K, ±0.4 kcal/mol)**

radical: anion, electron affinity (kcal/mol)
COCC1C[N]1: COCC1C[N-]1, 25.1